**Bond dissociation enthalpy by substituent, calculated (isolated molecules, 298.15 K, ±1.9 kJ/mol)**

| substituent | molecule | product | bond dissociation enthalpy (kJ/mol) |
| --- | --- | --- | --- |
| bromo | CC(CCBr)N(C)C | C[CH]N(C)C + [CH2]CBr | 332 |
| tert-butyl | CC(CCC(C)(C)C)N(C)C | C[CH]N(C)C + [CH2]CC(C)(C)C | 333 |
| methylthio | CSCCC(C)N(C)C | [CH2]CSC + C[CH]N(C)C | 333 |
| H | CCC(C)N(C)C | [CH2]C + C[CH]N(C)C | 333 |
| methyl | CCCC(C)N(C)C | [CH2]CC + C[CH]N(C)C | 334 |
| cyclopropyl | CC(CCC1CC1)N(C)C | C[CH]N(C)C + [CH2]CC1CC1 | 335 |
| isopropyl | CC(C)CCC(C)N(C)C | [CH2]CC(C)C + C[CH]N(C)C | 335 |
| benzyl | CC(CCCc1ccccc1)N(C)C | C[CH]N(C)C + [CH2]CCc1ccccc1 | 338 |
| acetyl | CC(=O)CCC(C)N(C)C | [CH2]CC(C)=O + C[CH]N(C)C | 338 |
| methylsulfonyl | CC(CCS(C)(=O)=O)N(C)C | C[CH]N(C)C + [CH2]CS(C)(=O)=O | 339 |
| chloro | CC(CCCl)N(C)C | C[CH]N(C)C + [CH2]CCl | 339 |
| fluoro | CC(CCF)N(C)C | C[CH]N(C)C + [CH2]CF | 340 |
| acetoxy | CC(=O)OCCC(C)N(C)C | [CH2]COC(C)=O + C[CH]N(C)C | 342 |
| ethynyl | C#CCCC(C)N(C)C | C#CC[CH2] + C[CH]N(C)C | 343 |
| carboxy | CC(CCC(=O)O)N(C)C | C[CH]N(C)C + [CH2]CC(=O)O | 343 |
| phenyl | CC(CCc1ccccc1)N(C)C | C[CH]N(C)C + [CH2]Cc1ccccc1 | 343 |
| methoxycarbonyl | COC(=O)CCC(C)N(C)C | [CH2]CC(=O)OC + C[CH]N(C)C | 344 |
| acetamido | CC(=O)NCCC(C)N(C)C | [CH2]CNC(C)=O + C[CH]N(C)C | 348 |
| nitro | CC(CC[N+](=O)[O-])N(C)C | C[CH]N(C)C + [CH2]C[N+](=O)[O-] | 349 |
| hydroxy | CC(CCO)N(C)C | C[CH]N(C)C + [CH2]CO | 351 |